Dissociation curves of C#C and C#N, H···N (calculated, gas phase, molecules kept rigid in the shapes that they have in contact, zero with the same shapes far apart, machine-learned potential, ±0.1 kcal/mol)

distance (Å): interaction energy (kcal/mol)
- 1.97: -0.9
- 2.17: -2.2
- 2.37: -2.5
- 2.57: -2.4
- 2.77: -2.1
- 3.07: -1.6
- 3.37: -1.2
- 3.87: -0.8
- 4.37: -0.5
- 5.37: -0.3
- 6.37: -0.1
- 8.37: -0.1